**Computed proton affinities (isolated molecules, 298.15 K, from a machine-learned potential, ±0.03 eV)**

O=C(Cc1ccco1)C(O)Oc1ccccc1:

ion formed: atom, proton affinity (eV)
OC(Oc1ccccc1)C(=[OH+])Cc1ccco1: O, 8.531
O=C(Cc1ccco1)C(O)[OH+]c1ccccc1: O, 8.487
O=C(Cc1ccco1)C([OH2+])Oc1ccccc1: O, 8.359

Sc1cccc(CCc2ccccc2)c1:

[SH2+]c1cccc(CCc2ccccc2)c1: S, 8.518

CSCCCCCCc1ccccc1:

C[SH+]CCCCCCc1ccccc1: S, 8.859

BrC1COC(C2CC2)C1:

BrC1C[OH+]C(C2CC2)C1: O, 8.656

O=C=CCc1cccs1:

[OH+]=C=CCc1cccs1: O, 7.319

CS(=O)(=O)CCCCOS(=O)(=O)O:

CS(=O)(=[OH+])CCCCOS(=O)(=O)O: O, 8.698

CN(C)c1nc(-c2ccccc2)c[nH]1:

C[NH+](C)c1nc(-c2ccccc2)c[nH]1: N, 9.386